## Reaction enthalpies from bond strengths, calculated (isolated molecules, 298.15 K, bond dissociation enthalpies in kJ/mol, machine-learned potential, ±2 kJ/mol)

CC(=O)C=C(N)O + ClCl -> CCl + NC(O)=CC(=O)Cl: ΔH -96 kJ/mol
  broken: C-C in CC(=O)C=C(N)O 376, Cl-Cl in ClCl 242
  formed: C-Cl in CCl 350, C-Cl in NC(O)=CC(=O)Cl 364